**Enthalpies of isomers, computed (gas phase, 298.15 K)**

**C13H21N7O2 (±4 kJ/mol)**

isomer: ΔH relative to the lowest isomer listed (kJ/mol)
- CN(C)[C@H]1CC[C@H](NC(=O)N(C=O)c2cnc(N)nn2)CC1: 0.0
- CN[C@@]1(C(=O)OC)[C@@H](C)[C@H](NN)[C@@H]1/N=N/c1ccc(C)nn1: 381.5
- CN[C@@H]1CN(C(C)C)C[C@H](/N=C/c2onnc2C#N)[C@@H]1NO: 439.8

**C6H9N5O3 (±1 kJ/mol)**

- C[C@@H](O)[C@H](C(N)=O)n1nnnc1C=O: 0.0
- C[C@@H](O)[C@@H](C(N)=O)n1nnnc1C=O: 0.5

**C16H21N3OS2 (±1.3 kJ/mol)**

- CC(=O)Nc1csnc1/C=N/[C@@H]1CC[C@@]23CCS[C@@H]2CC[C@@H]13: 0.0
- CC(=O)Nc1csnc1/C=N\[C@@H]1CC[C@@]23CCS[C@@H]2CC[C@@H]13: 43.7
- CC(=O)Nc1csnc1/C=N/[C@@H]1CC[C@@]23CCS[C@@H]2CC[C@H]13: 51.5
- CC(=O)Nc1csnc1/C=N/[C@@H]1CC[C@]23CCS[C@H]2CC[C@@H]13: 51.6

**C10H10BNO5 (±3 kJ/mol)**

- O=C1NC(=O)[C@@H](B(O)O)[C@@H]1Oc1ccccc1: 0.0
- C=Cc1c(/C=N/O)ccc(B(O)O)c1C(=O)O: 209.0

**C6H10F3NO4S (±1 kJ/mol)**

- CO/C(CS(C)(=O)=O)=N/COC(F)(F)F: 0.0
- CO/C(CS(C)(=O)=O)=N\COC(F)(F)F: 7.8

**C8H15NO2 (±0.9 kJ/mol)**

- CC(=O)NCO/C=C\C(C)C: 0.0
- CC(=O)NCO/C=C/C(C)C: 4.6

**C7H9BrO (±0.8 kJ/mol)**

- C=C(C)[C@@H](C=O)/C=C\Br: 0.0
- C=C(C)[C@@H](C=O)/C=C/Br: 5.9

**C12H20N4O (±1.1 kJ/mol)**

- OC[C@@H]1CN[C@H](CCCc2cnc[nH]2)[C@@H]2N[C@H]12: 0.0
- OC[C@@H]1CN[C@H](CCCc2cnc[nH]2)[C@H]2N[C@@H]12: 4.4